## Interaction energies (calculated, gas phase, molecules kept rigid in the shapes that they have in contact, zero with the same shapes far apart, machine-learned potential, ±0.1 kcal/mol)

### COC(=O)C=S and Cc1ccccc1 (toluene), S···C

distance (Å)  energy (kcal/mol)
2.92          -2.7
3.12          -5.7
3.32          -6.4
3.52          -6.0
3.72          -5.2
4.02          -3.9
4.32          -2.9
4.82          -1.7
5.32          -0.9
6.32          -0.4
7.32          -0.2
9.32          0.0

### S (hydrogen sulfide) and C1CCOC1 (tetrahydrofuran), S···O

distance (Å)  energy (kcal/mol)
2.97          -1.6
3.17          -3.8
3.37          -4.3
3.57          -4.0
3.77          -3.5
4.07          -2.6
4.37          -1.9
4.87          -1.1
5.37          -0.7
6.37          -0.3
7.37          -0.1
9.37          0.0

### BCP(C)C and Fc1ccccc1 (fluorobenzene), P···C

distance (Å)  energy (kcal/mol)
3.21          -2.0
3.41          -4.0
3.61          -4.4
3.81          -4.1
4.01          -3.6
4.31          -2.8
4.61          -2.1
5.11          -1.3
5.61          -0.8
6.61          -0.3
7.61          -0.2
9.61          -0.1